## Calculated bond strengths of CC(=O)Nc1cccc(C#N)n1 (isolated molecules, 298.15 K, machine-learned potential, ±0.5 kcal/mol)

bond: radicals formed; bond dissociation enthalpy (kcal/mol)
- C-C: [CH3] (methyl radical) + N#Cc1cccc(N[C]=O)n1; 89.5
- C-N: C[C]=O (acetyl radical) + N#Cc1cccc([NH])n1; 89.0
- C-N: CC([NH])=O + N#Cc1ccc[c]n1; 112.0
- C-C: CC(=O)Nc1ccc[c]n1 + [C]#N; 126.8
- C-H: [CH2]C(=O)Nc1cccc(C#N)n1 + [H] (hydrogen atom); 98.0
- N-H: CC(=O)[N]c1cccc(C#N)n1 + [H] (hydrogen atom); 106.8
- C-H: CC(=O)Nc1[c]ccc(C#N)n1 + [H] (hydrogen atom); 114.5
- C-H: CC(=O)Nc1c[c]cc(C#N)n1 + [H] (hydrogen atom); 113.1
- C-H: CC(=O)Nc1cc[c]c(C#N)n1 + [H] (hydrogen atom); 115.7